Isomers, computed (isolated molecules, 298.15 K)

C14H21ClN2O3 (±0.04 eV)

{"isomer": "C=CN(C(C)=O)[C@@]1(C(=O)O[C@H]2CC[C@H](Cl)C2)CCNC1", "delta_h_relative_to_the_lowest_isomer_listed_ev": 0.000}
{"isomer": "CN/C(=N\\O)[C@@](C)(Oc1ccco1)[C@@H]1CCC[C@@H](Cl)C1", "delta_h_relative_to_the_lowest_isomer_listed_ev": 2.014}

C8H16O3 (±0.009 eV)

{"isomer": "OCC[C@@]1(O)CCC[C@H](O)C1", "delta_h_relative_to_the_lowest_isomer_listed_ev": 0.000}
{"isomer": "OCC[C@@]1(O)CCC[C@@H](O)C1", "delta_h_relative_to_the_lowest_isomer_listed_ev": 0.094}

C10H9ClF3NO (±0.011 eV)

{"isomer": "C/N=C(\\Cc1ccc(Cl)cc1)OC(F)(F)F", "delta_h_relative_to_the_lowest_isomer_listed_ev": 0.000}
{"isomer": "C/N=C(/Cc1ccc(Cl)cc1)OC(F)(F)F", "delta_h_relative_to_the_lowest_isomer_listed_ev": 0.008}

C9H15NO2Si (±0.01 eV)

{"isomer": "C[Si](C)(C)/C(Cc1ccco1)=N/O", "delta_h_relative_to_the_lowest_isomer_listed_ev": 0.000}
{"isomer": "C[Si](C)(C)/C(Cc1ccco1)=N\\O", "delta_h_relative_to_the_lowest_isomer_listed_ev": 0.007}

C5H7NO2 (±0.008 eV)

{"isomer": "NCC(=O)/C=C/C=O", "delta_h_relative_to_the_lowest_isomer_listed_ev": 0.000}
{"isomer": "NCC(=O)/C=C\\C=O", "delta_h_relative_to_the_lowest_isomer_listed_ev": 0.118}

C9H13N3O2S (±0.03 eV)

{"isomer": "O=S(=O)(Nc1cccnc1)[C@@H]1CCCN1", "delta_h_relative_to_the_lowest_isomer_listed_ev": 0.000}
{"isomer": "O=S(=O)(Nc1cccnn1)C1CCCC1", "delta_h_relative_to_the_lowest_isomer_listed_ev": 0.543}